Conformers, calculated (isolated molecules, atoms numbered as in the SMILES, hydrogens last, from a machine-learned potential, ±0.004 eV):

**CO[C@]12O[C@H](OC(=O)[C@@H]3SCC[C@H]4N[C@@H]43)S[C@H]1N(C)[C@@H](CCO)S2**

conformer: shape | relative energy (eV)
1: C1-O2-C3-O4 -60°; O4-C5-O6-C7 170°; C5-O6-C7-O8 -1°; O6-C7-C9-S10 171°; N18-C20-C21-C22 48°; C7 on C9 axial; N14 on C13 equatorial; N14 on C15 equatorial | 0.000
2: C1-O2-C3-O4 -60°; O4-C5-O6-C7 85°; C5-O6-C7-O8 3°; O6-C7-C9-S10 -9°; N18-C20-C21-C22 -50°; C7 on C9 axial; N14 on C13 equatorial; N14 on C15 equatorial | 0.090
3: C1-O2-C3-O4 -57°; O4-C5-O6-C7 159°; C5-O6-C7-O8 -4°; O6-C7-C9-S10 22°; N18-C20-C21-C22 -169°; C7 on C9 axial; N14 on C13 equatorial; N14 on C15 equatorial | 0.104
4: C1-O2-C3-O4 -56°; O4-C5-O6-C7 83°; C5-O6-C7-O8 13°; O6-C7-C9-S10 -164°; N18-C20-C21-C22 55°; hydrogen bond O23-H···N18 2.09 Å | 0.140
5: C1-O2-C3-O4 -59°; O4-C5-O6-C7 168°; C5-O6-C7-O8 176°; O6-C7-C9-S10 -68°; N18-C20-C21-C22 54°; C7 on C9 axial; N14 on C13 equatorial; N14 on C15 equatorial; hydrogen bond O23-H···N18 2.09 Å | 0.155

**CO[C@]12O[C@@]1(C=O)CS[C@H](NS(=O)(=O)c1nc[nH]n1)[C@H]2[N+](=O)[O-]**

1: C1-O2-C3-O4 149°; O4-C5-C6-O7 152°; S9-C10-N11-S12 154°; C10-N11-S12-O13 -173°; N11-S12-C15-N16 -46° | 0.000
2: C1-O2-C3-O4 -55°; O4-C5-C6-O7 156°; S9-C10-N11-S12 104°; C10-N11-S12-O13 -28°; N11-S12-C15-N16 -112° | 0.025
3: C1-O2-C3-O4 156°; O4-C5-C6-O7 158°; S9-C10-N11-S12 110°; C10-N11-S12-O13 -37°; N11-S12-C15-N16 -110° | 0.030
4: C1-O2-C3-O4 -69°; O4-C5-C6-O7 149°; S9-C10-N11-S12 141°; C10-N11-S12-O13 -177°; N11-S12-C15-N16 -37° | 0.064
5: C1-O2-C3-O4 -78°; O4-C5-C6-O7 160°; S9-C10-N11-S12 -77°; C10-N11-S12-O13 -56°; N11-S12-C15-N16 74° | 0.081